**Geometry of C=C[C@H](CC(C)=O)N/C=C\N(C)C, C10H18N2O (calculated, gas phase, Å, at the energy minimum)**

Rotational constants (GHz): 0.888, 0.485, 0.349

31
C=C[C@H](CC(C)=O)N/C=C\N(C)C
H -1.489 -2.760 0.174
H 0.268 0.434 0.133
C -1.688 1.573 -0.914
H 2.815 -1.215 2.795
H -0.373 -3.141 -2.659
C -0.995 -3.313 -1.790
C 1.203 -1.973 0.533
H 4.200 -0.736 1.790
H 0.716 -1.376 -1.465
H -2.515 1.947 -1.510
H -1.344 1.596 1.661
H -0.635 3.215 1.773
C -0.848 -2.586 -0.684
C -1.439 0.259 -0.849
H -0.499 3.713 -1.815
H 3.611 -2.422 1.799
H -2.341 3.024 1.313
C 0.191 -1.519 -0.513
C -1.335 2.590 1.219
H 0.705 -2.109 1.497
N -0.429 -0.280 -0.051
N -0.905 2.498 -0.172
O 2.544 -0.066 0.010
C -0.869 3.806 -0.796
H 1.609 -2.949 0.254
C 2.375 -1.034 0.720
C 3.322 -1.372 1.842
H -1.861 4.281 -0.826
H -0.195 4.456 -0.241
H -1.736 -4.097 -1.855
H -2.065 -0.446 -1.376